Calculated positions (Å), molecules relaxed and distorted. Atoms in the order of the SMILES, hydrogens last

# CC/C=C/N=[N+]=[N-]

Relaxed:
Positions:
C1 0.116 -0.221 -2.247
C2 0.016 0.757 -1.079
C3 -0.596 0.129 0.131
C4 0.044 0.000 1.292
N5 -0.584 -0.620 2.399
N6 0.098 -0.686 3.426
N7 0.620 -0.807 4.425
H8 -0.867 -0.600 -2.522
H9 0.740 -1.073 -1.982
H10 0.549 0.261 -3.123
H11 -0.588 1.616 -1.383
H12 1.005 1.142 -0.827
H13 -1.607 -0.257 0.054
H14 1.057 0.360 1.436

1.035 eV higher:
Positions:
C1 0.178 -0.291 -2.206
C2 0.075 0.807 -1.010
C3 -0.601 0.212 0.056
C4 0.017 0.028 1.254
N5 -0.600 -0.601 2.352
N6 0.154 -0.753 3.380
N7 0.621 -0.863 4.438
H8 -0.889 -0.597 -2.523
H9 0.745 -1.152 -2.004
H10 0.481 0.270 -3.060
H11 -0.538 1.569 -1.472
H12 0.995 1.105 -0.833
H13 -1.636 -0.274 0.046
H14 1.034 0.412 1.388

# C=C[C@@H](OC/C=C\CC#N)c1ccc(C#N)cc1

6.270 eV higher:
Positions:
C1 3.871 0.217 1.275
C2 2.507 0.323 1.619
C3 1.406 0.576 0.702
O4 1.961 1.127 -0.549
C5 1.056 1.343 -1.469
C6 0.137 2.407 -0.986
C7 -1.320 2.819 -0.889
C8 -2.217 1.546 -1.255
C9 -3.166 1.283 -0.252
N10 -3.871 1.153 0.642
C11 0.576 -0.528 0.600
C12 -0.836 -0.619 1.099
C13 -1.692 -1.777 0.954
C14 -1.330 -2.777 0.217
C15 -2.071 -3.921 -0.006
N16 -2.770 -4.823 -0.055
C17 0.113 -2.813 -0.394
C18 0.991 -1.725 -0.132
H19 4.030 0.481 0.275
H20 4.749 0.051 1.961
H21 2.358 -0.131 2.622
H22 0.875 1.503 1.056
H23 0.337 0.499 -1.734
H24 1.593 1.684 -2.357
H25 0.585 3.492 -0.714
H26 -1.620 3.552 -0.567
H27 -1.673 0.748 -1.645
H28 -2.826 1.703 -2.262
H29 -1.158 0.355 1.650
H30 -2.650 -1.631 1.331
H31 0.493 -3.722 -0.830
H32 2.011 -1.768 -0.630

Relaxed:
Positions:
C1 3.833 0.285 1.286
C2 2.549 0.227 1.634
C3 1.403 0.565 0.728
O4 1.926 0.991 -0.517
C5 0.937 1.372 -1.462
C6 0.124 2.539 -0.995
C7 -1.207 2.619 -0.926
C8 -2.183 1.535 -1.303
C9 -3.147 1.302 -0.226
N10 -3.885 1.124 0.647
C11 0.479 -0.626 0.572
C12 -0.800 -0.608 1.117
C13 -1.654 -1.695 0.962
C14 -1.218 -2.810 0.250
C15 -2.091 -3.935 0.073
N16 -2.789 -4.847 -0.076
C17 0.069 -2.838 -0.301
C18 0.909 -1.751 -0.136
H19 4.128 0.606 0.299
H20 4.605 0.017 1.992
H21 2.261 -0.095 2.627
H22 0.822 1.377 1.183
H23 0.310 0.517 -1.720
H24 1.500 1.652 -2.351
H25 0.700 3.405 -0.688
H26 -1.656 3.541 -0.577
H27 -1.686 0.591 -1.516
H28 -2.742 1.820 -2.196
H29 -1.144 0.265 1.657
H30 -2.653 -1.668 1.374
H31 0.394 -3.711 -0.849
H32 1.906 -1.761 -0.557

# C#CCOCCC

1.256 eV higher:
Positions:
C1 -1.847 2.179 1.688
C2 -1.842 1.531 0.647
C3 -1.695 0.911 -0.690
O4 -0.535 0.287 -0.868
C5 -0.226 -0.818 -0.069
C6 1.078 -1.423 -0.356
C7 2.213 -0.484 -0.142
H8 -1.932 2.551 2.567
H9 -2.492 0.133 -0.728
H10 -1.884 1.535 -1.467
H11 -0.313 -0.490 0.931
H12 -0.996 -1.587 -0.253
H13 1.139 -1.749 -1.494
H14 1.284 -2.327 0.187
H15 2.062 0.515 -0.727
H16 3.306 -0.844 -0.290
H17 2.242 -0.118 0.970

Relaxed:
Positions:
C1 -1.824 2.096 1.703
C2 -1.776 1.552 0.628
C3 -1.708 0.881 -0.677
O4 -0.464 0.272 -0.924
C5 -0.220 -0.837 -0.073
C6 1.148 -1.391 -0.394
C7 2.262 -0.396 -0.104
H8 -1.868 2.582 2.645
H9 -2.518 0.145 -0.742
H10 -1.853 1.614 -1.468
H11 -0.269 -0.517 0.974
H12 -0.997 -1.595 -0.234
H13 1.167 -1.682 -1.446
H14 1.290 -2.300 0.194
H15 2.138 0.504 -0.702
H16 3.239 -0.823 -0.325
H17 2.253 -0.103 0.947

# CC#C[C@@H]1C[C@@H]2CCC[C@H]1C2

1.530 eV higher:
Positions:
C1 -1.841 1.021 -3.559
C2 -0.901 0.466 -2.631
C3 -0.153 0.015 -1.796
C4 0.768 -0.544 -0.753
C5 0.225 -1.665 0.093
C6 0.562 -1.389 1.490
C7 -0.503 -0.454 2.195
C8 -0.921 0.678 1.297
C9 0.382 1.494 0.719
C10 1.403 0.468 0.259
C11 1.753 -0.488 1.338
H12 -2.213 0.171 -4.258
H13 -2.674 1.458 -3.162
H14 -1.278 1.731 -4.228
H15 1.672 -0.980 -1.305
H16 -0.967 -1.739 -0.070
H17 0.581 -2.651 -0.275
H18 0.733 -2.241 2.123
H19 -1.414 -1.049 2.341
H20 -0.190 -0.118 3.104
H21 -1.499 1.450 1.879
H22 -1.508 0.336 0.466
H23 0.002 2.083 -0.027
H24 0.708 1.998 1.555
H25 2.140 0.998 -0.212
H26 2.694 -1.062 1.054
H27 2.082 0.013 2.204

Relaxed:
Positions:
C1 -1.781 1.004 -3.602
C2 -0.864 0.455 -2.608
C3 -0.105 -0.006 -1.790
C4 0.805 -0.566 -0.795
C5 0.186 -1.698 0.084
C6 0.553 -1.332 1.534
C7 -0.538 -0.479 2.186
C8 -0.911 0.710 1.299
C9 0.319 1.433 0.748
C10 1.372 0.456 0.224
C11 1.810 -0.476 1.354
H12 -2.158 0.217 -4.255
H13 -2.633 1.483 -3.123
H14 -1.281 1.746 -4.223
H15 1.660 -0.985 -1.330
H16 -0.892 -1.767 -0.060
H17 0.615 -2.659 -0.197
H18 0.740 -2.221 2.138
H19 -1.423 -1.086 2.382
H20 -0.172 -0.124 3.153
H21 -1.541 1.408 1.850
H22 -1.509 0.354 0.457
H23 0.016 2.117 -0.045
H24 0.783 2.034 1.535
H25 2.202 1.010 -0.214
H26 2.657 -1.090 1.040
H27 2.091 0.061 2.260

# O=C(O)CCC(=S)OCc1ccc([N+](=O)[O-])cc1

2.331 eV higher:
Positions:
O1 1.444 2.171 0.298
C2 0.694 3.099 0.340
O3 0.732 4.120 -0.716
C4 -0.295 3.442 1.393
C5 -0.522 2.206 2.222
C6 -1.072 1.010 1.616
S7 -2.183 1.103 0.435
O8 -0.647 -0.061 2.132
C9 -1.082 -1.330 1.576
C10 -0.453 -1.677 0.354
C11 0.763 -1.080 -0.128
C12 1.397 -1.419 -1.266
C13 0.831 -2.326 -2.065
N14 1.374 -2.711 -3.352
O15 2.460 -2.151 -3.706
O16 0.859 -3.620 -4.112
C17 -0.366 -2.960 -1.761
C18 -0.971 -2.577 -0.670
H19 1.445 3.937 -1.235
H20 -1.264 3.760 0.917
H21 0.021 4.304 2.021
H22 0.497 1.837 2.708
H23 -1.145 2.457 3.153
H24 -2.106 -1.267 1.446
H25 -0.740 -2.092 2.305
H26 1.196 -0.323 0.489
H27 2.296 -0.946 -1.638
H28 -0.782 -3.778 -2.450
H29 -1.999 -3.065 -0.311

Relaxed:
Positions:
O1 1.394 2.171 0.270
C2 0.690 3.146 0.332
O3 0.738 4.139 -0.572
C4 -0.320 3.422 1.411
C5 -0.517 2.213 2.305
C6 -1.118 1.030 1.588
S7 -2.220 1.121 0.394
O8 -0.632 -0.098 2.110
C9 -1.074 -1.345 1.566
C10 -0.413 -1.670 0.254
C11 0.774 -1.057 -0.136
C12 1.376 -1.400 -1.339
C13 0.778 -2.366 -2.130
N14 1.409 -2.731 -3.404
O15 2.458 -2.177 -3.697
O16 0.847 -3.566 -4.097
C17 -0.402 -2.997 -1.766
C18 -0.996 -2.636 -0.566
H19 1.411 3.890 -1.219
H20 -1.253 3.725 0.939
H21 0.041 4.272 1.992
H22 0.429 1.897 2.740
H23 -1.191 2.472 3.124
H24 -2.157 -1.328 1.451
H25 -0.796 -2.074 2.325
H26 1.218 -0.288 0.479
H27 2.289 -0.928 -1.666
H28 -0.838 -3.736 -2.418
H29 -1.928 -3.101 -0.272

# C/C(=C/CC#N)C1CCC1

0.802 eV higher:
Positions:
C1 -0.533 1.117 -1.877
C2 -0.327 -0.134 -0.983
C3 -0.953 -1.251 -1.274
C4 -0.904 -2.468 -0.392
C5 -1.575 -2.231 0.879
N6 -2.025 -2.178 1.949
C7 0.498 0.091 0.332
C8 1.677 0.985 0.298
C9 1.370 1.371 1.696
C10 -0.089 0.948 1.413
H11 -1.248 0.980 -2.663
H12 -0.776 1.981 -1.352
H13 0.436 1.304 -2.369
H14 -1.612 -1.323 -2.168
H15 0.101 -2.720 -0.330
H16 -1.437 -3.218 -0.924
H17 0.774 -0.821 0.702
H18 1.628 1.835 -0.346
H19 2.702 0.566 0.088
H20 1.857 0.733 2.444
H21 1.577 2.374 2.096
H22 -0.615 1.844 1.058
H23 -0.641 0.494 2.211

Relaxed:
Positions:
C1 -0.472 1.112 -1.892
C2 -0.339 -0.080 -0.991
C3 -0.983 -1.218 -1.281
C4 -0.928 -2.476 -0.442
C5 -1.544 -2.301 0.876
N6 -2.016 -2.136 1.919
C7 0.484 0.079 0.248
C8 1.749 0.973 0.264
C9 1.381 1.382 1.706
C10 -0.071 0.957 1.404
H11 -1.203 0.928 -2.678
H12 -0.787 1.993 -1.331
H13 0.482 1.355 -2.360
H14 -1.609 -1.263 -2.163
H15 0.100 -2.805 -0.284
H16 -1.446 -3.288 -0.949
H17 0.745 -0.896 0.664
H18 1.643 1.819 -0.413
H19 2.708 0.491 0.086
H20 1.841 0.717 2.436
H21 1.559 2.413 2.001
H22 -0.649 1.793 1.009
H23 -0.648 0.451 2.174